# Computed bond strengths (isolated molecules, 298.15 K, some bonds left out, machine-learned potential, ±1.9 kJ/mol)

## C=CCCC#Cc1ccc([N+](=O)[O-])cc1

bond: radicals formed, bond dissociation enthalpy (kJ/mol)
- C-C: [CH]=C + [CH2]CC#Cc1ccc([N+](=O)[O-])cc1, 424
- C-C: [CH2]C=C + [CH2]C#Cc1ccc([N+](=O)[O-])cc1, 257
- C-C: [CH2]CC=C + [C]#Cc1ccc([N+](=O)[O-])cc1, 523
- C-C: [C]#CCCC=C + O=[N+]([O-])c1cc[c]cc1, 587
- C-H: [CH]=CCCC#Cc1ccc([N+](=O)[O-])cc1 + [H], 465
- C-H: C=[C]CCC#Cc1ccc([N+](=O)[O-])cc1 + [H], 452
- C-H: C=C[CH]CC#Cc1ccc([N+](=O)[O-])cc1 + [H], 362
- C-H: C=CC[CH]C#Cc1ccc([N+](=O)[O-])cc1 + [H], 360
- C-H: C=CCCC#Cc1[c]cc([N+](=O)[O-])cc1 + [H], 479
- C-H: C=CCCC#Cc1c[c]c([N+](=O)[O-])cc1 + [H], 483

## CC#CB(O)O

- C-C: [CH3] + [C]#CB(O)O, 526
- C-B: [C]#CC + O[B]O, 605
- B-O: CC#C[B]O + [OH], 617
- C-H: [CH2]C#CB(O)O + [H], 379
- O-H: CC#CB([O])O + [H], 487

## CC#CC

- C-C: [CH3] + [C]#CC, 524
- C-H: [CH2]C#CC + [H], 380

## CC#CC#CC

- C-C: [CH3] + [C]#CC#CC, 518
- C-C: [C]#CC + [C]#CC, 681
- C-H: [CH2]C#CC#CC + [H], 370

## CC#CC#CCCC#N

- C-C: [CH3] + [C]#CC#CCCC#N, 524
- C-C: [C]#CC + [C]#CCCC#N, 683
- C-C: [C]#CC#CC + [CH2]CC#N, 515
- C-C: [CH2]C#CC#CC + [CH2]C#N, 286
- C-C: [CH2]CC#CC#CC + [C]#N, 506
- C-H: [CH2]C#CC#CCCC#N + [H], 371
- C-H: CC#CC#C[CH]CC#N + [H], 365
- C-H: CC#CC#CC[CH]C#N + [H], 394

## CC#CC#CCCC(=O)O

- C-C: [CH3] + [C]#CC#CCCC(=O)O, 520
- C-C: [C]#CC + [C]#CCCC(=O)O, 682
- C-C: [C]#CC#CC + [CH2]CC(=O)O, 513
- C-C: [CH2]C#CC#CC + [CH2]C(=O)O, 301
- C-C: [CH2]CC#CC#CC + O=[C]O, 392
- C-O: CC#CC#CCC[C]=O + [OH], 458
- C-H: [CH2]C#CC#CCCC(=O)O + [H], 370
- C-H: CC#CC#C[CH]CC(=O)O + [H], 363
- C-H: CC#CC#CC[CH]C(=O)O + [H], 399
- O-H: CC#CC#CCCC([O])=O + [H], 462